Calculated positions (Å), relaxed molecules. Atoms in the order of the SMILES, hydrogens last

# C=CCC(=O)CC(=O)C(F)F

C1: at (-0.470, 1.624, 2.443)
C2: at (0.443, 1.535, 1.477)
C3: at (1.321, 0.335, 1.263)
C4: at (0.993, -0.319, -0.062)
O5: at (1.700, -0.200, -1.037)
C6: at (-0.296, -1.118, -0.119)
C7: at (-0.595, -1.576, -1.523)
O8: at (-0.682, -2.733, -1.842)
C9: at (-0.770, -0.489, -2.592)
F10: at (-1.079, 0.695, -1.998)
F11: at (-1.792, -0.820, -3.405)
H12: at (-1.085, 2.504, 2.553)
H13: at (-0.616, 0.820, 3.152)
H14: at (0.573, 2.353, 0.778)
H15: at (1.164, -0.381, 2.072)
H16: at (2.372, 0.620, 1.232)
H17: at (-0.206, -1.997, 0.521)
H18: at (-1.108, -0.497, 0.264)
H19: at (0.136, -0.359, -3.179)

Double bonds: C1=C2, C4=O5, C7=O8

# CC/C(O)=C\C(=O)CC(C)(C)C

C1: at (3.130, -1.809, -0.718)
C2: at (2.097, -1.965, -1.834)
C3: at (1.459, -0.657, -2.155)
O4: at (2.130, -0.012, -3.140)
C5: at (0.373, -0.109, -1.567)
C6: at (-0.398, -0.733, -0.488)
O7: at (-0.064, -1.770, 0.068)
C8: at (-1.657, -0.011, -0.055)
C9: at (-1.466, 0.883, 1.190)
C10: at (-0.391, 1.940, 0.937)
C11: at (-2.797, 1.581, 1.465)
C12: at (-1.079, 0.043, 2.404)
H13: at (3.884, -1.069, -0.986)
H14: at (2.641, -1.500, 0.203)
H15: at (3.633, -2.758, -0.537)
H16: at (2.576, -2.325, -2.744)
H17: at (1.332, -2.670, -1.522)
H18: at (1.725, 0.848, -3.288)
H19: at (0.030, 0.857, -1.921)
H20: at (-2.403, -0.773, 0.176)
H21: at (-2.036, 0.605, -0.873)
H22: at (0.585, 1.484, 0.768)
H23: at (-0.306, 2.602, 1.799)
H24: at (-0.638, 2.552, 0.067)
H25: at (-2.717, 2.218, 2.347)
H26: at (-3.588, 0.852, 1.644)
H27: at (-3.092, 2.205, 0.621)
H28: at (-0.980, 0.684, 3.281)
H29: at (-1.842, -0.708, 2.614)
H30: at (-0.137, -0.479, 2.249)

Double bonds: C3=C5, C6=O7

# CCC(=O)/C=C\[C@H](O)C=O

C1: at (-1.959, -1.891, -1.895)
C2: at (-1.165, -0.602, -1.957)
C3: at (-0.377, -0.324, -0.700)
O4: at (-0.393, -1.084, 0.253)
C5: at (0.407, 0.932, -0.686)
C6: at (0.879, 1.508, 0.428)
C7: at (0.757, 1.004, 1.839)
O8: at (0.890, 2.068, 2.741)
C9: at (1.836, -0.035, 2.099)
O10: at (2.650, 0.130, 2.976)
H11: at (-1.301, -2.745, -1.756)
H12: at (-2.525, -2.035, -2.813)
H13: at (-2.653, -1.876, -1.059)
H14: at (-0.455, -0.606, -2.790)
H15: at (-1.812, 0.261, -2.134)
H16: at (0.546, 1.435, -1.634)
H17: at (1.409, 2.450, 0.355)
H18: at (-0.202, 0.494, 1.969)
H19: at (1.637, 1.839, 3.311)
H20: at (1.828, -0.921, 1.455)

Double bonds: C3=O4, C5=C6, C9=O10